**Bonds broken and formed, calculated (isolated molecules, 298.15 K, bond dissociation enthalpies in kJ/mol, machine-learned potential, ±3 kJ/mol)**

OB(O)CC(O)C(O)Cc1ccccc1 + O → OB(O)CC(O)O + OCCc1ccccc1
Broken: C-C in OB(O)CC(O)C(O)Cc1ccccc1 364.7, O-H in O 496.4
Formed: C-O in OB(O)CC(O)O 421.0, C-H in OCCc1ccccc1 399.0
ΔH = 861.1 - 820.0 = 41.1 kJ/mol